Computed positions (Å) and forces (kJ/mol/Å, ±0.9), a distorted molecule. Atoms in the order of the SMILES, hydrogens last

OB(O)/N=C/C=C\F

Energy above the relaxed shape: 236.2 kJ/mol

13
positions, forces
O -1.364 1.435 1.477 319.0 -412.8 -79.2
B -0.302 0.342 1.882 -299.8 475.0 -295.4
O 0.004 0.219 3.163 -80.7 18.6 29.9
N 0.398 -0.165 0.735 150.0 -162.3 594.4
C -0.044 -0.176 -0.389 66.4 101.9 -490.8
C 0.829 -0.732 -1.420 -830.2 360.6 -472.9
C 0.435 -0.841 -2.749 51.7 286.1 308.5
F -0.452 0.015 -3.266 -72.1 -39.9 -2.1
H -1.512 1.856 2.271 -90.3 155.5 243.5
H 0.539 -0.546 3.208 121.4 -111.5 61.4
H -0.822 0.468 -0.755 -114.9 -16.6 4.3
H 1.525 -1.317 -1.278 682.8 -529.9 238.2
H 1.093 -1.155 -3.480 96.7 -124.7 -139.8